**Conformers of FC(F)(F)[C@]12CCCC[C@H]1C[C@H](O[C@@H]1CCc3cc[nH]c3C1)CC2, computed (gas phase, atoms numbered as in the SMILES, hydrogens last, ±0.1 kcal/mol)**

conformer,shape,energy above the lowest (kcal/mol)
1,F1-C2-C5-C6 179°; C11-C12-O13-C14 175°; C12-O13-C14-C15 -73°; C2 on C5 axial; C24 on C5 equatorial; C11 on C10 axial; C2 on C5 equatorial; C6 on C5 axial; C9 on C10 equatorial; O13 on C12 axial,0.00
2,F1-C2-C5-C6 58°; C11-C12-O13-C14 117°; C12-O13-C14-C15 -73°; C2 on C5 axial; C24 on C5 equatorial; C11 on C10 axial; C2 on C5 equatorial; C6 on C5 axial; C9 on C10 equatorial; O13 on C12 axial,0.42
3,F1-C2-C5-C6 -176°; C11-C12-O13-C14 68°; C12-O13-C14-C15 -173°; C2 on C5 equatorial; C24 on C5 axial; C11 on C10 equatorial; C2 on C5 axial; C6 on C5 equatorial; C9 on C10 axial; O13 on C12 equatorial,0.74
4,F1-C2-C5-C6 -55°; C11-C12-O13-C14 178°; C12-O13-C14-C15 -67°; C2 on C5 equatorial; C24 on C5 axial; C11 on C10 equatorial; C2 on C5 axial; C6 on C5 equatorial; C9 on C10 axial; O13 on C12 equatorial,0.80
5,F1-C2-C5-C6 62°; C11-C12-O13-C14 168°; C12-O13-C14-C15 -129°; C2 on C5 equatorial; C24 on C5 axial; C11 on C10 equatorial; C2 on C5 axial; C6 on C5 equatorial; C9 on C10 axial; O13 on C12 equatorial,1.04